## Vibrations, calculated (isolated molecules, harmonic)

### C#CC/C(O)=C/C(=O)Cc1ccc(Cl)cc1, C13H11ClO2

Frequencies (harmonic, cm-1): 10, 24, 35, 63, 90, 110, 153, 163, 207, 255, 298, 318, 343, 356, 383, 410, 416, 464, 504, 546, 568, 621, 642, 650, 666, 681, 712, 771, 802, 826, 844, 869, 916, 941, 951, 955, 967, 968, 986, 1005, 1036, 1114, 1120, 1140, 1192, 1198, 1222, 1236, 1268, 1300, 1315, 1331, 1344, 1416, 1439, 1460, 1473, 1481, 1530, 1621, 1645, 1654, 1696, 2187, 3049, 3063, 3088, 3125, 3179, 3182, 3198, 3212, 3213, 3232, 3463
Zero-point energy: 538 kJ/mol
Entropy at 298.15 K (vibrations below 60 cm^-1 counted as 60): 520.7 J/(mol K)
Rotational constants (GHz): 0.713, 0.228, 0.198

### C#CC/C(O)=C\C(=O)Cc1ccc(Cl)cc1, C13H11ClO2

Frequencies (harmonic, cm-1): 16, 20, 27, 53, 97, 120, 133, 175, 189, 241, 277, 317, 346, 356, 390, 408, 416, 446, 502, 512, 558, 572, 619, 642, 647, 680, 686, 708, 768, 822, 828, 838, 844, 873, 933, 946, 960, 970, 985, 993, 1036, 1103, 1119, 1130, 1197, 1209, 1223, 1224, 1272, 1297, 1312, 1319, 1334, 1348, 1436, 1438, 1451, 1480, 1530, 1621, 1645, 1662, 1733, 2174, 3059, 3078, 3110, 3122, 3178, 3181, 3194, 3211, 3212, 3457, 3699
Zero-point energy: 537 kJ/mol
Entropy at 298.15 K (vibrations below 60 cm^-1 counted as 60): 524.6 J/(mol K)
Rotational constants (GHz): 0.905, 0.188, 0.176

### C#CC/C(O)=C\C(=O)Cc1ccccc1, C13H12O2

Frequencies (harmonic, cm-1): 16, 22, 29, 61, 114, 124, 168, 192, 204, 311, 317, 340, 396, 410, 445, 475, 502, 534, 553, 585, 628, 644, 659, 684, 706, 726, 776, 824, 834, 860, 862, 929, 933, 944, 967, 989, 992, 1006, 1019, 1050, 1091, 1123, 1173, 1200, 1210, 1223, 1225, 1273, 1300, 1317, 1329, 1343, 1365, 1436, 1450, 1478, 1489, 1532, 1632, 1652, 1663, 1734, 2173, 3056, 3078, 3109, 3120, 3170, 3174, 3187, 3195, 3196, 3208, 3457, 3700
Zero-point energy: 562 kJ/mol
Entropy at 298.15 K (vibrations below 60 cm^-1 counted as 60): 498.5 J/(mol K)
Rotational constants (GHz): 1.247, 0.276, 0.264